Computed binding of pairs of molecules (gas phase, best geometry found, against the relaxed molecules far apart, machine-learned potential, ±0.1 kcal/mol):

| pair | interaction energy (kcal/mol) | closest contact |
| --- | --- | --- |
| acetylene (C#C) with tetrahydrofuran (C1CCOC1) | -4.3 | H···O 2.10 Å |